## Enthalpies of homolysis (computed, gas phase, 298.15 K, machine-learned potential, ±0.6 kcal/mol)

### CN(C)CNC(=O)C(N)S(C)(=O)=O

{"bond": "C-N", "radicals_formed": "methyl radical ([CH3]) + C[N]CNC(=O)C(N)S(C)(=O)=O", "enthalpy_of_homolysis_kcal_per_mol": 80.6}
{"bond": "C-N", "radicals_formed": "C[N]C + [CH2]NC(=O)C(N)S(C)(=O)=O", "enthalpy_of_homolysis_kcal_per_mol": 76.3}
{"bond": "C-N", "radicals_formed": "[CH2]N(C)C + CS(=O)(=O)C(N)C([NH])=O", "enthalpy_of_homolysis_kcal_per_mol": 94.4}
{"bond": "C-N", "radicals_formed": "CN(C)C[NH] + CS(=O)(=O)C(N)[C]=O", "enthalpy_of_homolysis_kcal_per_mol": 103.9}
{"bond": "C-C", "radicals_formed": "CN(C)CN[C]=O + CS(=O)(=O)[CH]N", "enthalpy_of_homolysis_kcal_per_mol": 79.6}
{"bond": "C-N", "radicals_formed": "CN(C)CNC(=O)[CH]S(C)(=O)=O + amino radical ([NH2])", "enthalpy_of_homolysis_kcal_per_mol": 88.8}
{"bond": "C-S", "radicals_formed": "CN(C)CNC(=O)[CH]N + C[S](=O)=O", "enthalpy_of_homolysis_kcal_per_mol": 57.2}
{"bond": "C-S", "radicals_formed": "CN(C)CNC(=O)C(N)[S](=O)=O + methyl radical ([CH3])", "enthalpy_of_homolysis_kcal_per_mol": 71.4}
{"bond": "C-H", "radicals_formed": "[CH2]N(C)CNC(=O)C(N)S(C)(=O)=O + hydrogen atom ([H])", "enthalpy_of_homolysis_kcal_per_mol": 94.4}
{"bond": "C-H", "radicals_formed": "CN(C)[CH]NC(=O)C(N)S(C)(=O)=O + hydrogen atom ([H])", "enthalpy_of_homolysis_kcal_per_mol": 92.2}
{"bond": "N-H", "radicals_formed": "CN(C)C[N]C(=O)C(N)S(C)(=O)=O + hydrogen atom ([H])", "enthalpy_of_homolysis_kcal_per_mol": 108.0}
{"bond": "C-H", "radicals_formed": "CN(C)CNC(=O)[C](N)S(C)(=O)=O + hydrogen atom ([H])", "enthalpy_of_homolysis_kcal_per_mol": 86.6}
{"bond": "N-H", "radicals_formed": "CN(C)CNC(=O)C([NH])S(C)(=O)=O + hydrogen atom ([H])", "enthalpy_of_homolysis_kcal_per_mol": 102.1}
{"bond": "C-H", "radicals_formed": "[CH2]S(=O)(=O)C(N)C(=O)NCN(C)C + hydrogen atom ([H])", "enthalpy_of_homolysis_kcal_per_mol": 104.0}

### O=C(CCc1ccccc1)SCCO

{"bond": "C-C", "radicals_formed": "O=[C]SCCO + [CH2]Cc1ccccc1", "enthalpy_of_homolysis_kcal_per_mol": 86.2}
{"bond": "C-C", "radicals_formed": "[CH2]C(=O)SCCO + benzyl radical ([CH2]c1ccccc1)", "enthalpy_of_homolysis_kcal_per_mol": 75.2}
{"bond": "C-C", "radicals_formed": "[CH2]CC(=O)SCCO + phenyl radical ([c]1ccccc1)", "enthalpy_of_homolysis_kcal_per_mol": 105.7}
{"bond": "C-S", "radicals_formed": "O=[C]CCc1ccccc1 + OCC[S]", "enthalpy_of_homolysis_kcal_per_mol": 78.0}
{"bond": "C-S", "radicals_formed": "O=C([S])CCc1ccccc1 + [CH2]CO", "enthalpy_of_homolysis_kcal_per_mol": 81.4}
{"bond": "C-C", "radicals_formed": "[CH2]SC(=O)CCc1ccccc1 + [CH2]O", "enthalpy_of_homolysis_kcal_per_mol": 84.2}
{"bond": "C-O", "radicals_formed": "[CH2]CSC(=O)CCc1ccccc1 + hydroxyl radical ([OH])", "enthalpy_of_homolysis_kcal_per_mol": 96.3}
{"bond": "C-H", "radicals_formed": "O=C([CH]Cc1ccccc1)SCCO + hydrogen atom ([H])", "enthalpy_of_homolysis_kcal_per_mol": 94.7}
{"bond": "C-H", "radicals_formed": "O=C(C[CH]c1ccccc1)SCCO + hydrogen atom ([H])", "enthalpy_of_homolysis_kcal_per_mol": 91.7}
{"bond": "C-H", "radicals_formed": "O=C(CCc1[c]cccc1)SCCO + hydrogen atom ([H])", "enthalpy_of_homolysis_kcal_per_mol": 112.5}
{"bond": "C-H", "radicals_formed": "O=C(CCc1c[c]ccc1)SCCO + hydrogen atom ([H])", "enthalpy_of_homolysis_kcal_per_mol": 112.7}
{"bond": "C-H", "radicals_formed": "O=C(CCc1cc[c]cc1)SCCO + hydrogen atom ([H])", "enthalpy_of_homolysis_kcal_per_mol": 113.2}
{"bond": "C-H", "radicals_formed": "O=C(CCc1ccccc1)S[CH]CO + hydrogen atom ([H])", "enthalpy_of_homolysis_kcal_per_mol": 99.0}
{"bond": "C-H", "radicals_formed": "O=C(CCc1ccccc1)SC[CH]O + hydrogen atom ([H])", "enthalpy_of_homolysis_kcal_per_mol": 92.4}
{"bond": "O-H", "radicals_formed": "[O]CCSC(=O)CCc1ccccc1 + hydrogen atom ([H])", "enthalpy_of_homolysis_kcal_per_mol": 107.2}